Distorted molecules, calculated positions (Å), displacements from the relaxed shape (Å), forces (meV/Å, ±9) and work on the way back, half of force times distance (meV). Atoms in the order of the SMILES, hydrogens last

## C#Cc1cccc(/C=C\CN)c1

{"atoms": ["C", "C", "C", "C", "C", "C", "C", "C", "C", "C", "N", "C", "H", "H", "H", "H", "H", "H", "H", "H", "H", "H", "H"],
 "positions": [[-1.113, -4.005, -0.224], [-1.114, -2.94, -0.519], [-1.105, -1.453, -1.006], [-1.182, -1.089, -2.23], [-1.278, 0.199, -2.769], [-0.956, 1.051, -1.682], [-0.66, 0.746, -0.407], [-0.173, 1.83, 0.69], [0.577, 1.711, 1.623], [1.428, 0.634, 1.867], [2.786, 1.123, 2.18], [-0.713, -0.635, -0.039], [-1.243, -5.157, -0.022], [-1.478, -1.999, -3.077], [-1.487, 0.509, -3.59], [-0.943, 2.222, -2.073], [-0.857, 2.871, 0.489], [0.817, 2.587, 2.128], [1.648, 0.046, 0.906], [1.173, 0.101, 2.692], [3.278, 1.571, 1.532], [3.369, 0.479, 2.461], [-0.45, -0.92, 0.976]],
 "displacements": [[0.027, 0.047, 0.021], [-0.01, -0.047, 0.058], [-0.049, 0.063, -0.038], [0.168, 0.055, 0.052], [0.043, 0.002, -0.13], [0.032, -0.114, 0.018], [0.003, -0.064, -0.021], [0.127, -0.032, 0.115], [-0.047, -0.077, 0.08], [-0.122, -0.015, 0.029], [-0.067, -0.064, -0.054], [0.008, -0.097, -0.01], [-0.069, -0.085, -0.07], [0.131, -0.095, -0.071], [0.072, 0.02, 0.062], [0.025, 0.013, -0.089], [-0.026, 0.071, 0.03], [0.044, -0.07, -0.046], [0.051, 0.075, -0.076], [0.008, 0.027, 0.009], [-0.001, -0.093, 0.082], [-0.108, 0.046, -0.028], [0.084, -0.084, -0.017]],
 "forces": [[-666.0, -16403.0, 4045.0], [-195.0, 15521.0, -5396.0], [1176.0, -7035.0, 5742.0], [-3501.0, -2417.0, -11219.0], [3696.0, -3953.0, 13881.0], [-738.0, 5707.0, -4508.0], [1868.0, -246.0, 4166.0], [-10693.0, 2365.0, -11076.0], [4497.0, 904.0, 5462.0], [5358.0, -1553.0, -3275.0], [-4854.0, 2395.0, 2422.0], [559.0, 4331.0, 1983.0], [540.0, 3316.0, -384.0], [992.0, 2382.0, 2545.0], [-2279.0, 3134.0, -9774.0], [65.0, -2725.0, 1613.0], [2207.0, -2763.0, 659.0], [150.0, 1315.0, 1487.0], [-1469.0, -8.0, 1456.0], [-975.0, -2123.0, 2050.0], [1471.0, 2587.0, -3761.0], [3135.0, -4541.0, 2231.0], [-344.0, -191.0, -350.0]],
 "work": [[352.0], [520.0], [360.0], [652.0], [827.0], [378.0], [33.0], [1354.0], [-78.0], [363.0], [-21.0], [218.0], [146.0], [139.0], [354.0], [89.0], [117.0], [77.0], [93.0], [23.0], [275.0], [305.0], [3.0]]}

Sum of the work: 6578 meV. Energy above the relaxed shape: 6497 meV

## O=C(O)[C@H](NO)c1ccncc1

{"atoms": ["O", "C", "O", "C", "N", "O", "C", "C", "C", "N", "C", "C", "H", "H", "H", "H", "H", "H", "H", "H"],
 "positions": [[-1.462, 2.171, -1.279], [-0.427, 1.844, -0.564], [-0.047, 2.569, 0.476], [0.417, 0.629, -0.801], [0.106, 0.072, -2.05], [0.534, 0.957, -3.116], [0.224, -0.372, 0.34], [1.162, -0.682, 1.235], [0.895, -1.585, 2.183], [-0.258, -2.282, 2.304], [-1.219, -1.935, 1.408], [-1.037, -1.059, 0.378], [-0.65, 3.369, 0.574], [1.458, 0.975, -0.759], [0.65, -0.766, -2.233], [-0.285, 1.327, -3.388], [2.13, -0.154, 1.2], [1.638, -1.874, 2.911], [-2.141, -2.488, 1.429], [-1.862, -0.859, -0.341]],
 "displacements": [[-0.065, -0.005, -0.012], [0.027, -0.028, 0.025], [-0.002, -0.01, -0.002], [-0.017, -0.028, -0.005], [0.007, 0.015, 0.028], [-0.01, 0.002, -0.015], [0.031, -0.014, 0.045], [-0.012, -0.021, 0.005], [-0.001, 0.025, -0.025], [0.008, -0.024, 0.0], [-0.018, 0.022, 0.011], [-0.012, -0.034, -0.005], [0.006, 0.047, 0.004], [-0.012, -0.031, -0.004], [-0.041, -0.009, -0.029], [-0.001, -0.018, 0.008], [-0.006, 0.014, -0.006], [-0.006, -0.012, -0.038], [-0.004, 0.003, -0.06], [-0.046, -0.038, -0.015]],
 "forces": [[4435.0, -1419.0, 2903.0], [-5128.0, 1935.0, -2875.0], [-514.0, 1239.0, 428.0], [1420.0, 611.0, 1498.0], [-559.0, -932.0, -1899.0], [965.0, -685.0, 1027.0], [-3549.0, 62.0, -2988.0], [2649.0, 2046.0, -397.0], [-932.0, -2885.0, 2360.0], [-62.0, 1134.0, -610.0], [435.0, -1232.0, 368.0], [679.0, 1497.0, -520.0], [882.0, -1586.0, -449.0], [40.0, 100.0, 80.0], [-25.0, 119.0, 262.0], [-1109.0, 535.0, -332.0], [-527.0, -442.0, 129.0], [162.0, 118.0, 37.0], [-213.0, -170.0, 410.0], [951.0, -48.0, 568.0]],
 "work": [[158.0], [132.0], [6.0], [24.0], [36.0], [13.0], [123.0], [38.0], [65.0], [14.0], [15.0], [28.0], [36.0], [2.0], [4.0], [6.0], [2.0], [2.0], [12.0], [25.0]]}

Sum of the work: 741 meV. Energy above the relaxed shape: 771 meV

## C/C=C(\C)CN

{"atoms": ["C", "C", "C", "C", "C", "N", "H", "H", "H", "H", "H", "H", "H", "H", "H", "H", "H"],
 "positions": [[-1.088, 0.8, -2.044], [0.07, 0.461, -1.166], [-0.034, 0.145, 0.15], [-1.178, 0.057, 1.011], [1.316, -0.076, 0.89], [1.32, -1.512, 1.353], [-0.944, 1.777, -2.518], [-2.049, 0.766, -1.498], [-1.115, 0.049, -2.832], [1.024, 0.49, -1.614], [-2.121, 0.219, 0.401], [-1.249, -0.889, 1.545], [-1.186, 0.871, 1.761], [2.144, 0.146, 0.234], [1.371, 0.558, 1.779], [1.366, -2.155, 0.629], [2.167, -1.694, 1.958]],
 "displacements": [[-0.01, 0.022, 0.0], [-0.005, -0.001, -0.023], [-0.072, -0.021, -0.011], [0.025, -0.024, 0.012], [-0.007, 0.039, -0.002], [-0.02, -0.017, -0.034], [0.0, 0.021, -0.012], [-0.019, -0.015, 0.023], [0.027, -0.002, 0.022], [-0.029, 0.004, 0.001], [-0.007, 0.045, -0.015], [-0.026, -0.023, 0.011], [0.014, -0.002, 0.009], [-0.023, 0.021, -0.003], [-0.02, 0.018, 0.013], [-0.006, -0.022, 0.026], [-0.006, -0.032, 0.024]],
 "forces": [[-180.0, -307.0, -35.0], [-1789.0, -45.0, 1739.0], [3820.0, 488.0, -1013.0], [-3119.0, 775.0, -2.0], [-1337.0, -1643.0, -245.0], [1447.0, 1956.0, 2918.0], [-175.0, -153.0, 118.0], [513.0, 166.0, -399.0], [-272.0, 108.0, -234.0], [999.0, 28.0, -334.0], [861.0, -393.0, 881.0], [94.0, 41.0, -94.0], [171.0, -369.0, -200.0], [270.0, 191.0, -226.0], [-25.0, -112.0, -74.0], [85.0, -1064.0, -1855.0], [-1362.0, 333.0, -947.0]],
 "work": [[2.0], [16.0], [137.0], [48.0], [27.0], [81.0], [2.0], [11.0], [6.0], [15.0], [18.0], [2.0], [-1.0], [1.0], [1.0], [13.0], [13.0]]}

Sum of the work: 392 meV. Energy above the relaxed shape: 391 meV

## NC(=O)/N=C/C=C/c1ccncc1

{"atoms": ["N", "C", "O", "N", "C", "C", "C", "C", "C", "C", "N", "C", "C", "H", "H", "H", "H", "H", "H", "H", "H", "H"],
 "positions": [[-4.78, 1.573, 1.614], [-3.894, 1.49, 0.549], [-4.143, 1.94, -0.543], [-2.738, 0.844, 1.025], [-1.834, 0.735, 0.035], [-0.512, 0.177, 0.351], [0.349, 0.105, -0.61], [1.711, -0.597, -0.465], [2.179, -1.156, 0.627], [3.423, -1.572, 0.661], [4.292, -1.695, -0.401], [3.785, -1.171, -1.605], [2.416, -0.604, -1.674], [-5.724, 1.992, 1.407], [-4.484, 1.222, 2.526], [-1.984, 1.151, -0.99], [-0.385, -0.289, 1.326], [0.088, 0.411, -1.636], [1.599, -1.066, 1.475], [3.876, -2.073, 1.546], [4.444, -1.239, -2.45], [2.231, -0.222, -2.657]],
 "displacements": [[-0.002, -0.016, 0.014], [0.024, -0.025, -0.013], [0.004, -0.004, 0.006], [-0.031, -0.016, 0.048], [-0.004, -0.032, -0.013], [0.04, 0.04, 0.057], [-0.022, 0.058, 0.069], [0.015, -0.037, 0.094], [-0.018, -0.071, -0.008], [-0.045, 0.067, 0.014], [0.026, 0.014, 0.024], [0.002, 0.035, -0.043], [-0.109, 0.024, 0.004], [-0.047, -0.019, -0.056], [0.034, 0.023, 0.043], [0.051, -0.014, -0.042], [0.0, -0.039, 0.036], [-0.038, -0.043, 0.019], [-0.019, -0.003, -0.071], [0.005, -0.025, -0.018], [0.009, 0.027, -0.027], [0.038, 0.015, -0.027]],
 "forces": [[-899.0, 533.0, -952.0], [-1972.0, 374.0, 1993.0], [246.0, -77.0, -494.0], [2825.0, -421.0, -3273.0], [-794.0, 508.0, 2610.0], [-3218.0, 77.0, 1390.0], [3373.0, -1669.0, -1767.0], [-3635.0, 3208.0, -5978.0], [-790.0, 562.0, 1675.0], [5241.0, -3373.0, 74.0], [-2049.0, 1816.0, -1863.0], [-1894.0, -357.0, 3091.0], [4741.0, -1802.0, 822.0], [1816.0, -806.0, 714.0], [-497.0, 318.0, -776.0], [-229.0, -381.0, 869.0], [81.0, 394.0, -86.0], [265.0, 99.0, 677.0], [-924.0, -248.0, 1903.0], [-635.0, 759.0, -395.0], [30.0, 51.0, -244.0], [-1084.0, 437.0, 13.0]],
 "work": [[10.0], [41.0], [1.0], [119.0], [24.0], [23.0], [146.0], [368.0], [20.0], [230.0], [36.0], [75.0], [278.0], [55.0], [21.0], [21.0], [9.0], [1.0], [58.0], [8.0], [-4.0], [17.0]]}

Sum of the work: 1558 meV. Energy above the relaxed shape: 1581 meV